## Enthalpies of isomers (calculated, isolated molecules, 298.15 K)

### C5H7NO (±0.007 eV)

isomer	ΔH relative to the lowest isomer listed (eV)
C#CCC/C=N/O	0.000
C#CCC/C=N\O	0.018

### C6H8N2O2 (±0.009 eV)

isomer	ΔH relative to the lowest isomer listed (eV)
N#C[C@@](N)(CC=O)[C@@H]1CO1	0.000
N#C[C@@](N)(CC=O)[C@H]1CO1	0.097

### C14H20NP (±0.011 eV)

isomer	ΔH relative to the lowest isomer listed (eV)
C=C[C@H](C[C@H](C=C)P(C)C)c1ccncc1	0.000
C=C[C@@H](C[C@H](C=C)P(C)C)c1ccncc1	0.032

### C7H10N2 (±0.018 eV)

isomer	ΔH relative to the lowest isomer listed (eV)
Cc1cccnc1CN	0.000
C1=CN(C2CC2)C=CN1	2.287